Relaxed molecules: computed positions (Å); atoms in no particular order

atom,x (Å),y (Å),z (Å)
C1,-0.859,-1.645,-0.352
S2,0.492,-2.688,0.055
H3,-1.106,-1.646,-1.404
H4,-0.209,3.438,1.307
H5,2.127,2.899,0.628
O6,0.276,-3.960,-0.570
H7,-2.385,0.650,-0.923
C8,1.284,2.644,-0.010
H9,1.996,-0.908,-0.347
C10,-1.060,-0.384,0.462
H11,0.200,1.754,1.609
H12,2.731,-2.536,-0.480
C13,-1.568,0.817,-0.227
C14,1.871,-1.918,-0.727
H15,1.708,-1.923,-1.802
C16,-1.133,2.071,-0.045
H17,-0.324,-0.241,1.239
O18,1.633,1.435,-0.664
H19,1.153,3.448,-0.740
C20,0.015,2.485,0.824
C21,-1.965,-1.566,0.657
O22,0.681,-2.608,1.476
H23,-1.612,2.855,-0.620
H24,-2.968,-1.509,0.262
H25,0.863,1.171,-1.178
H26,-1.839,-2.136,1.565

Bonds of each atom but hydrogen, with their lengths:
C1: S2 1.755, H3 1.081, C10 1.514, C21 1.499
S2: C1 1.755, O6 1.434, C14 1.762, O22 1.436
O6: S2 1.434
C8: H5 1.088, O18 1.418, H19 1.094, C20 1.527
C10: C1 1.514, C13 1.475, H17 1.080, C21 1.501
C13: H7 1.086, C10 1.475, C16 1.340
C14: S2 1.762, H9 1.086, H12 1.087, H15 1.087
C16: C13 1.340, C20 1.498, H23 1.084
O18: C8 1.418, H25 0.963
C20: H4 1.092, C8 1.527, H11 1.088, C16 1.498
C21: C1 1.499, C10 1.501, H24 1.079, H26 1.079
O22: S2 1.436

Double bonds: S2=O6, S2=O22, C13=C16

SMILES: CS(=O)(=O)[C@H]1C[C@@H]1/C=C\CCO

Atoms in the order of the SMILES: C14, S2, O22, O6, C1, C21, C10, C13, C16, C20, C8, O18

---

atom,x (Å),y (Å),z (Å)
H1,-4.088,-1.340,0.588
C2,3.124,1.141,1.282
C3,3.248,0.069,-0.879
H4,-0.311,-1.565,0.040
H5,-0.404,1.464,-1.283
C6,-0.145,-0.696,0.680
N7,-3.101,-1.248,0.394
C8,-1.243,0.804,-1.082
H9,-2.483,-0.070,2.062
O10,-2.014,-1.296,-2.076
H11,-3.282,0.789,0.750
H12,3.795,-0.136,-1.787
O13,-0.362,-0.205,-3.056
H14,-0.255,-1.031,1.714
H15,1.526,-1.049,-1.470
C16,3.813,0.861,0.109
C17,1.971,-0.449,-0.689
H18,3.584,1.755,2.043
C19,-2.572,-0.005,0.973
H20,-2.647,-2.053,0.807
C21,1.256,-0.182,0.477
H22,-2.156,1.376,-1.268
H23,1.314,0.829,2.373
C24,-1.156,-0.277,-2.152
C25,1.851,0.616,1.456
C26,-1.209,0.376,0.397
Cl27,5.401,1.511,-0.119
H28,-2.537,-1.258,-1.237
H29,-0.912,1.270,0.953

Bonds of each atom but hydrogen, with their lengths:
C2: C16 1.389, H18 1.081, C25 1.388
C3: H12 1.080, C16 1.387, C17 1.391
C6: H4 1.092, H14 1.092, C21 1.506, C26 1.537
N7: H1 1.010, C19 1.470, H20 1.012
C8: H5 1.086, H22 1.093, C24 1.523, C26 1.540
O10: C24 1.334, H28 0.989
O13: C24 1.205
C16: C2 1.389, C3 1.387, Cl27 1.731
C17: C3 1.391, H15 1.081, C21 1.394
C19: N7 1.470, H9 1.095, H11 1.088, C26 1.528
C21: C6 1.506, C17 1.394, C25 1.396
C24: C8 1.523, O10 1.334, O13 1.205
C25: C2 1.388, C21 1.396, H23 1.084
C26: C6 1.537, C8 1.540, C19 1.528, H29 1.094
Cl27: C16 1.731

Double bond: O13=C24
Aromatic bonds: C2:C16, C2:C25, C3:C16, C3:C17, C17:C21, C21:C25

SMILES: NC[C@H](CC(=O)O)Cc1ccc(Cl)cc1

Atoms in the order of the SMILES: N7, C19, C26, C8, C24, O13, O10, C6, C21, C17, C3, C16, Cl27, C2, C25